**Calculated electron affinities of radicals (gas phase, 298.15 K, machine-learned potential, ±0.02 eV)**

radical,anion,electron affinity (eV)
CC(C)(C)C[N]C(=O)CC(F)(F)F,CC(C)(C)C[N-]C(=O)CC(F)(F)F,3.182
CC(C)(C)CNC(=O)[CH]C(F)(F)F,CC(C)(C)CNC(=O)[CH-]C(F)(F)F,2.542
CC(C)(C)C[N]C(=O)CC(N)=O,CC(C)(C)C[N-]C(=O)CC(N)=O,3.297
CC(C)(C)CNC(=O)[CH]C(N)=O,CC(C)(C)CNC(=O)[CH-]C(N)=O,2.565
CC(C)(C)CNC(=O)CC([NH])=O,CC(C)(C)CNC(=O)CC([NH-])=O,3.538
CC(C)(C)C[N]C(=O)CC1CC1,CC(C)(C)C[N-]C(=O)CC1CC1,2.773
CC(C)(C)CNC(=O)[CH]C1CC1,CC(C)(C)CNC(=O)[CH-]C1CC1,1.392
CC(C)(C)C[N]C(=O)CCO,CC(C)(C)C[N-]C(=O)CCO,3.114
CC(C)(C)CNC(=O)[CH]CO,CC(C)(C)CNC(=O)[CH-]CO,1.787
CC(C)(C)CNC(=O)CC[O],CC(C)(C)CNC(=O)CC[O-],2.882
CC(C)(C)C[N]C(=O)CCl,CC(C)(C)C[N-]C(=O)CCl,3.061
CC(C)(C)CNC(=O)[CH]Cl,CC(C)(C)CNC(=O)[CH-]Cl,1.752
CC(C)(C)C[N]C(=O)CO,CC(C)(C)C[N-]C(=O)CO,3.121
CC(C)(C)CNC(=O)[CH]O,CC(C)(C)CNC(=O)[CH-]O,0.998
CC(C)(C)CNC(=O)C[O],CC(C)(C)CNC(=O)C[O-],2.621
CC(C)[CH]C(=O)NCC#N,CC(C)[CH-]C(=O)NCC#N,1.975
CC(C)CC(=O)[N]CC#N,CC(C)CC(=O)[N-]CC#N,3.461
CC(C)CC(=O)N[CH]C#N,CC(C)CC(=O)N[CH-]C#N,1.710